Calculated conformers (isolated molecules, atoms numbered as in the SMILES, hydrogens last, ±0.1 kcal/mol):

**NC(=O)n1cnc(NC(=O)c2cccc3c2CCSC3)c1**

conformer: shape | relative energy (kcal/mol)
- 1: H22-N1-C2-O3 -161°; N1-C2-N4-C5 -172°; N6-C7-N8-C9 -179°; C7-N8-C9-O10 1°; N8-C9-C11-C12 44° | 0.00
- 2: H22-N1-C2-O3 10°; N1-C2-N4-C5 173°; N6-C7-N8-C9 -177°; C7-N8-C9-O10 0°; N8-C9-C11-C12 47° | 0.16
- 3: H22-N1-C2-O3 -162°; N1-C2-N4-C5 -173°; N6-C7-N8-C9 177°; C7-N8-C9-O10 4°; N8-C9-C11-C12 -124° | 1.33
- 4: H22-N1-C2-O3 9°; N1-C2-N4-C5 172°; N6-C7-N8-C9 179°; C7-N8-C9-O10 2°; N8-C9-C11-C12 -124° | 1.34
- 5: H22-N1-C2-O3 152°; N1-C2-N4-C5 -13°; N6-C7-N8-C9 -179°; C7-N8-C9-O10 1°; N8-C9-C11-C12 47° | 2.24

**NC(=O)n1cnc(OC(F)(F)F)c1COc1ccnnc1**

- 1: H22-N1-C2-O3 7°; N1-C2-N4-C5 167°; N6-C7-O8-C9 -26°; C7-O8-C9-F10 -50°; C7-C13-C14-O15 -120° | 0.00
- 2: H22-N1-C2-O3 -7°; N1-C2-N4-C5 -169°; N6-C7-O8-C9 -3°; C7-O8-C9-F10 63°; C7-C13-C14-O15 119° | 1.39
- 3: H22-N1-C2-O3 -158°; N1-C2-N4-C5 -162°; N6-C7-O8-C9 6°; C7-O8-C9-F10 -64°; C7-C13-C14-O15 111° | 1.45
- 4: H22-N1-C2-O3 -158°; N1-C2-N4-C5 -164°; N6-C7-O8-C9 17°; C7-O8-C9-F10 -69°; C7-C13-C14-O15 112° | 2.04

**NC(=O)n1cnc(S(=O)(=O)N/C(Cl)=N/c2nnn[nH]2)n1**

- 1: H21-N1-C2-O3 -5°; N1-C2-N4-C5 -166°; N6-C7-S8-O9 73°; C7-S8-N11-C12 -55°; S8-N11-C12-Cl13 152°; hydrogen bond N1-H···N16 2.07 Å | 0.00
- 2: H21-N1-C2-O3 179°; N1-C2-N4-C5 -180°; N6-C7-S8-O9 159°; C7-S8-N11-C12 56°; S8-N11-C12-Cl13 -175° | 2.47
- 3: H21-N1-C2-O3 -179°; N1-C2-N4-C5 179°; N6-C7-S8-O9 -159°; C7-S8-N11-C12 -55°; S8-N11-C12-Cl13 172° | 2.49

**NC(=O)n1cnc(S(=O)(=O)Nc2ccncn2)n1**

- 1: H19-N1-C2-O3 1°; N1-C2-N4-C5 180°; N6-C7-S8-O9 -56°; C7-S8-N11-C12 60°; S8-N11-C12-C13 24° | 0.00
- 2: H19-N1-C2-O3 1°; N1-C2-N4-C5 -178°; N6-C7-S8-O9 45°; C7-S8-N11-C12 73°; S8-N11-C12-C13 11° | 0.41
- 3: H19-N1-C2-O3 -1°; N1-C2-N4-C5 -179°; N6-C7-S8-O9 43°; C7-S8-N11-C12 71°; S8-N11-C12-C13 13° | 0.42
- 4: H19-N1-C2-O3 0°; N1-C2-N4-C5 179°; N6-C7-S8-O9 178°; C7-S8-N11-C12 -78°; S8-N11-C12-C13 -3° | 0.44